Computed enthalpies of isomers (isolated molecules, 298.15 K):

**C13H21NO (±1 kJ/mol)**

isomer,enthalpy above the lowest of these (kJ/mol)
C=C[C@@H]1CC[C@@H](NC(C)=O)C[C@H]1C1CC1,0
C=C[C@@H]1CC[C@H](NC(C)=O)C[C@@H]1C1CC1,5
C=C[C@@H]1CC[C@@H](NC(C)=O)C[C@@H]1C1CC1,6
C=C[C@@H]1CC[C@H](NC(C)=O)C[C@H]1C1CC1,10

**C13H8O3 (±3 kJ/mol)**

isomer,enthalpy above the lowest of these (kJ/mol)
O=c1cc(-c2ccco2)oc2ccccc12,0
C#Cc1oc(C(=O)O)cc1-c1ccccc1,90

**C7H10N2O2 (±0.9 kJ/mol)**

isomer,enthalpy above the lowest of these (kJ/mol)
C[C@@H]1[C@@H](C#N)CC[C@@H]1[N+](=O)[O-],0
C[C@@H]1[C@H](C#N)CC[C@H]1[N+](=O)[O-],2
C[C@H]1[C@H](C#N)CC[C@@H]1[N+](=O)[O-],3
C[C@@H]1[C@H](C#N)CC[C@@H]1[N+](=O)[O-],11

**C3H5ClO2 (±1.2 kJ/mol)**

isomer,enthalpy above the lowest of these (kJ/mol)
O=COCCCl,0
O=CCOCCl,84

**C8H10O2 (±1.9 kJ/mol)**

isomer,enthalpy above the lowest of these (kJ/mol)
C=CCCC=C=CC(=O)O,0
CC#C/C=C\CC(=O)OC,20
C=CO[C@@H](O)/C=C/C#CC,130

**C7H10O4S (±0.9 kJ/mol)**

isomer,enthalpy above the lowest of these (kJ/mol)
C[S@@](=O)[C@H](C=O)/C=C\CC(=O)O,0
C[S@@](=O)[C@@H](C=O)/C=C\CC(=O)O,5
C[S@@](=O)[C@@H](C=O)/C=C/CC(=O)O,8
C[S@@](=O)[C@H](C=O)/C=C/CC(=O)O,10